Geometry, calculated (gas phase, Å, at the energy minimum)

29
C10H17NO
C -1.5668 0.9899 0.7594
C 0.5333 -2.2068 -1.9403
H 1.0185 0.9532 -2.4771
H -0.3620 -2.2824 -1.3231
C -0.8751 -1.4535 2.0149
H 0.1577 3.2029 0.1753
H 1.7185 -1.7664 2.0196
C -0.3515 0.4259 0.6333
H 1.1724 -3.0707 -1.7870
H 2.1439 -0.3317 1.1005
C -0.2608 2.4905 -0.5356
C 1.4161 -0.7465 1.7896
H -1.1192 -0.8786 2.9182
C -1.7153 2.1858 -0.1400
C 1.2664 -0.9435 -1.5867
C 0.5057 0.3624 -1.7146
H -0.5166 0.1823 -2.0526
O 2.4276 -0.9463 -1.2344
H 1.4181 -0.1619 2.7181
H -1.7932 -1.6184 1.4537
H -0.4699 -2.4172 2.3164
C 0.4852 1.1548 -0.3996
H -0.1662 2.9181 -1.5333
H -2.3282 1.9481 -1.0152
H -2.3693 0.6117 1.3743
H 0.2110 -2.1614 -2.9820
H -2.1907 3.0329 0.3545
H 1.5167 1.3044 -0.0835
N 0.0936 -0.7776 1.1774

Structure: CC(=O)C[C@H]1CCC=C1N(C)C

22
C8H12O2
H -0.5748 -0.8649 1.2174
C 0.3724 -0.5878 0.7407
H 1.2927 -1.3558 3.2337
H -0.2672 2.0572 0.9326
H -2.6779 1.7026 -1.7766
H 0.8954 -1.5273 0.5465
H -0.9140 -1.6815 -1.1466
H -0.9879 0.3020 -3.4167
O 1.1740 1.4057 1.7906
H -2.2674 -0.7262 -2.8006
C -1.0101 1.1578 -0.5568
C 1.9426 -0.6151 2.7673
H 1.0244 0.6155 -0.9066
C -1.8534 1.0329 -1.5862
H 0.4033 -1.2784 -2.2409
C -1.4383 -0.0856 -2.4986
C 0.0973 0.1293 -0.5821
C 1.1655 0.1887 1.7641
H 2.3732 0.0366 3.5201
O -1.0745 2.1123 0.3965
H 2.7340 -1.1621 2.2537
C -0.4092 -0.8558 -1.6516

Structure: CC(=O)C[C@H]1CCC=C1O

33
C14H17NO
C -0.3694 -1.1520 2.9203
H 1.5370 0.6445 -0.0217
H -1.9780 2.2371 -1.8674
O 1.0492 3.5944 -0.4675
H -0.3947 0.6710 1.8189
C 3.2008 2.7228 -0.9930
C -0.9157 -0.2043 -0.6975
H -2.2783 0.5571 -3.4975
C -1.0459 1.7256 -2.1044
H -0.7805 -4.1976 4.0224
H -0.4100 2.4376 -2.6287
C -0.8827 -2.4014 0.5062
N -0.3179 -3.3042 4.0424
C -1.4308 -0.6057 -1.8702
H -0.8459 -4.2329 1.6125
H -0.5636 0.2347 -3.6453
H -1.0620 -2.9086 -0.4318
C 1.7175 2.6214 -0.7419
H -0.1618 -0.6555 3.8596
C -1.3556 0.4621 -2.9247
H 1.4802 0.7593 -1.7595
H -1.8332 -1.5909 -2.0627
C -0.7590 -3.1547 1.6603
H 3.4040 2.5050 -2.0424
H -0.7260 1.8363 0.0419
C 1.1176 1.2359 -0.8430
H 3.7387 1.9822 -0.4012
C -0.4965 -0.4039 1.7567
H -0.5124 -2.8134 4.8990
C -0.4064 1.2204 -0.7984
H 3.5518 3.7219 -0.7549
C -0.7652 -1.0056 0.5241
C -0.5049 -2.5386 2.8894

Structure: CC(=O)C[C@H]1CCC=C1c1ccc(N)cc1

23
C8H11NO3
H 2.2984 -0.3644 3.4145
H -2.5113 1.3946 -1.6304
C 1.3006 -0.7002 1.5787
H 0.9572 -0.6136 -1.3828
H -0.7840 0.6369 -3.1261
H -1.0052 -1.0424 -2.6073
C -1.9103 0.0185 -0.0989
C 0.7713 1.5210 -1.2336
H 0.7017 -1.1077 3.6349
O 0.2405 2.4577 -1.7675
C -0.9620 -0.0071 -2.2702
C 1.5882 -1.0800 3.0063
H 2.0640 -2.0578 3.0087
C 0.1633 0.1148 -1.2324
H -0.6350 -0.4655 2.0774
O 1.9315 1.6504 -0.5869
C -2.2605 0.3380 -1.5231
N 0.0054 -0.4046 1.3045
O 2.1998 -0.6606 0.7455
C -0.5903 -0.1238 0.0619
H -2.6336 -0.0520 0.7027
H 2.1794 0.7902 -0.1920
H -3.1091 -0.2423 -1.8842

Structure: CC(=O)NC1=CCC[C@H]1C(=O)O

21
C7H11NOS
C 0.1805 -0.0676 0.1454
C 1.6095 0.4558 1.9722
H 1.8425 -0.4752 2.4895
C -1.1754 -0.8929 -1.7373
O -0.2367 -1.0852 -2.4832
H -3.3128 -0.5186 -1.6462
H 3.3095 -0.0820 0.7044
N -1.0235 -0.4278 -0.4568
H 1.8263 1.2807 2.6459
H 2.6954 1.5292 0.3970
H -0.1148 2.6161 0.6907
S -0.7665 2.0114 1.6920
H -2.6919 -1.1106 -3.2041
C 0.1292 0.4199 1.5657
C 2.3956 0.5091 0.6518
H -2.8438 -2.2119 -1.8340
C -2.6032 -1.1903 -2.1261
H -0.4545 -0.2410 2.2085
H -1.8570 -0.2045 0.0592
H 1.6718 -0.2904 -1.3732
C 1.4198 -0.0240 -0.3615

Structure: CC(=O)NC1=CCC[C@H]1S